## Reaction thermochemistry (calculated, isolated molecules, 298.15 K, machine-learned potential, ±3 kJ/mol)

reaction	type	ΔH (kJ/mol)
C=C(C)C=CCCC(=C)C ⇌ C=C(C)C=C=CCC(=C)C + hydrogen, [H][H]	reverse of the hydrogenation of the C=C bond	163
C=C(C)CC=CCC(=C)C ⇌ C=C(C)C=C=CCC(=C)C + hydrogen, [H][H]	reverse of the hydrogenation of the C=C bond	149